**Calculated geometry (gas phase, Å, at the energy minimum)**

28
C13H12O3
C -1.0663 0.4466 2.1576
H -1.0203 4.2318 3.0012
H 0.8251 2.7664 3.7601
C 0.2371 -2.5437 -1.1861
H 0.3289 0.6370 -0.3384
C -0.0144 0.9967 2.8871
C 0.1933 -0.4264 -0.4191
H -0.5428 -1.5922 2.5564
H 2.6215 -1.4227 -5.4663
O 1.4358 -2.7381 -3.6144
C -2.1000 1.2799 1.7338
H 0.3307 -3.4900 -1.6747
H -2.8957 3.2703 1.7020
O 1.2725 -0.7445 -2.5728
H -2.0878 -1.3930 1.7525
C 2.3588 -0.7663 -4.6452
C 1.6489 -1.5576 -3.5903
H 1.7193 0.0407 -4.9954
H 3.2557 -0.3191 -4.2218
C 0.6121 -1.2746 -1.4901
H -2.9197 0.8612 1.1641
C -2.0854 2.6369 2.0347
C -0.4131 -1.2462 0.4735
C -1.0651 -1.0129 1.7926
C 0.0046 2.3539 3.1901
C -1.0314 3.1775 2.7637
H 0.7939 0.3577 3.2185
O -0.3960 -2.5292 0.0269

Structure: CC(=O)Oc1coc(Cc2ccccc2)c1

23
C8H8F3NO3
C 0.9880 1.9853 0.5082
H 2.0323 -3.5674 -0.1317
C 0.9693 -3.5788 -0.3590
C -0.7198 0.5559 0.4013
F 2.6708 3.0872 1.7075
H -2.7509 0.4151 0.9870
O -0.0919 -1.7552 -1.5264
C -2.0798 -0.0370 0.2559
C 0.4855 -2.1822 -0.5720
F 1.2913 4.2694 0.5403
H 0.7747 -4.1652 -1.2491
H -1.0222 2.7894 0.3432
F 2.8218 3.0982 -0.4325
H -2.0226 -1.1061 0.4895
O 0.7877 -1.4149 0.5350
N -2.5993 0.2544 -1.0785
C 0.4603 -0.1011 0.4822
H -3.5378 -0.1094 -1.1741
H 0.4527 -4.0104 0.4961
O 1.5205 0.7322 0.5499
C -0.3592 1.9456 0.4102
H -2.0221 -0.2168 -1.7644
C 1.9508 3.1116 0.5812

Structure: CC(=O)Oc1oc(C(F)(F)F)cc1CN

29
C10H15NO3
H 1.8401 -2.9217 -2.9493
O 0.2353 -1.5367 0.8827
H 1.4928 2.2775 -0.7831
C 0.4887 2.6866 -0.6845
H -2.1151 2.9854 -1.5095
H 2.9457 -1.6355 -3.4981
C -0.1766 -0.7597 1.9347
H -0.8633 -3.2539 2.7708
H 0.3915 3.1095 0.3166
H 1.2021 -1.5659 -3.8662
H -2.7278 1.4122 -0.9816
C 1.9501 -1.8547 -3.1310
O 2.4816 -0.3818 -1.2975
H 0.3645 3.4950 -1.4054
H -0.4342 1.1969 -1.9135
N -1.0899 -2.5292 3.4393
C -0.5469 0.4645 1.4847
C -0.3600 0.4722 0.0552
H -2.0308 -2.2270 3.2213
C -0.5640 1.6007 -0.9057
H 0.8394 -1.7710 3.4941
O 0.4441 -1.3654 -1.3927
H -0.3998 -0.6463 4.0149
C -0.1649 -1.4085 3.2734
H -2.1432 2.5794 0.2047
C -1.9736 2.1752 -0.7945
C 0.1064 -0.7636 -0.2202
C 1.7164 -1.1072 -1.8578
H -0.9083 1.2726 2.0981

Structure: CC(=O)Oc1oc(CN)cc1C(C)C